Calculated effects of one substituent (gas phase, 298.15 K, ±2 kJ/mol)

Addition of bromine to the C=C bond with BrBr

substituent	molecule	product	reaction enthalpy (kJ/mol)
trifluoromethoxy	FCC1C=C1OC(F)(F)F	FCC1C(Br)C1(Br)OC(F)(F)F	-189.5
cyclopropyl	FCC1C=C1C1CC1	FCC1C(Br)C1(Br)C1CC1	-183.5
H	FCC1C=C1	FCC1C(Br)C1Br	-198.5
4-cyanophenyl	N#Cc1ccc(C2=CC2CF)cc1	N#Cc1ccc(C2(Br)C(Br)C2CF)cc1	-171.7
hydroxy	OC1=CC1CF	OC1(Br)C(Br)C1CF	-191.1
trimethylsilyl	C[Si](C)(C)C1=CC1CF	C[Si](C)(C)C1(Br)C(Br)C1CF	-181.5

Bond dissociation enthalpy

substituent	molecule	product	bond dissociation enthalpy (kJ/mol)
chloro	CC(=O)OCOC(=O)CCl	CC(=O)O[CH]OC(=O)CCl + [H]	423.4
isopropyl	CC(=O)OCOC(=O)CC(C)C	CC(=O)O[CH]OC(=O)CC(C)C + [H]	420.8
cyclobutyl	CC(=O)OCOC(=O)CC1CCC1	CC(=O)O[CH]OC(=O)CC1CCC1 + [H]	418.4
isopropenyl	C=C(C)CC(=O)OCOC(C)=O	C=C(C)CC(=O)O[CH]OC(C)=O + [H]	421.9
methylsulfinyl	CC(=O)OCOC(=O)CS(C)=O	CC(=O)O[CH]OC(=O)CS(C)=O + [H]	430.7
acetoxy	CC(=O)OCOC(=O)COC(C)=O	CC(=O)O[CH]OC(=O)COC(C)=O + [H]	420.1
tert-butyl	CC(=O)OCOC(=O)CC(C)(C)C	CC(=O)O[CH]OC(=O)CC(C)(C)C + [H]	422.9
ethyl	CCCC(=O)OCOC(C)=O	CCCC(=O)O[CH]OC(C)=O + [H]	421.2

substituent	molecule	product	bond dissociation enthalpy (kJ/mol)
4-chlorophenyl	CCC(O)(Cc1ccc(Cl)cc1)OC	CC[C](O)Cc1ccc(Cl)cc1 + C[O]	378.5
carboxy	CCC(O)(CC(=O)O)OC	CC[C](O)CC(=O)O + C[O]	373.3
nitro	CCC(O)(C[N+](=O)[O-])OC	CC[C](O)C[N+](=O)[O-] + C[O]	369.5
2-thienyl	CCC(O)(Cc1cccs1)OC	CC[C](O)Cc1cccs1 + C[O]	374.4
cyclopropyl	CCC(O)(CC1CC1)OC	CC[C](O)CC1CC1 + C[O]	374.5
4-aminophenyl	CCC(O)(Cc1ccc(N)cc1)OC	CC[C](O)Cc1ccc(N)cc1 + C[O]	377.2
trifluoromethyl	CCC(O)(CC(F)(F)F)OC	CC[C](O)CC(F)(F)F + C[O]	367.2
H	CCC(C)(O)OC	CC[C](C)O + C[O]	376.5